# Enthalpies of isomers of C10H12BN7O5S (calculated, isolated molecules, 298.15 K, ±0.015 eV)

| isomer | enthalpy above the lowest of these (eV) |
| --- | --- |
| O=Cc1cnnc([C@H](CCCO/C=N\O)OB(O)c2nnsn2)n1 | 0.092 |
| O=Cc1cnnc([C@H](CCCO/C=N/O)OB(O)c2nnsn2)n1 | 0.000 |